## Bond lengths and angles of COC(=O)C[SiH2]c1ccc([N+](=O)[O-])cc1, calculated (isolated molecules, atoms numbered as in the SMILES, hydrogens last)

bond: length (Å)
C1-O2: 1.433
O2-C3: 1.342
C3=O4: 1.207
C3-C5: 1.495
C5-Si6: 1.888
Si6-C7: 1.867
C7:C8: 1.400
C8:C9: 1.389
C9:C10: 1.385
C10-N11: 1.470
N11=O12: 1.222
N11-O13: 1.222
C10:C14: 1.386
C14:C15: 1.389
C15:C7: 1.402

angle: value (degrees)
C1-O2-C3: 114.4
O2-C3-O4: 123.4
O2-C3-C5: 111.7
O4-C3-C5: 124.8
C3-C5-Si6: 108.8
C5-Si6-C7: 109.0
Si6-C7-C8: 121.3
Si6-C7-C15: 120.2
C8-C7-C15: 118.5
C7-C8-C9: 121.3
C8-C9-C10: 118.2
C9-C10-N11: 118.7
C9-C10-C14: 122.5
N11-C10-C14: 118.7